## Calculated enthalpies of homolysis (gas phase, 298.15 K, machine-learned potential, ±0.6 kcal/mol)

### O=C(NC(S)CO)c1ccccc1

| bond | radicals formed | enthalpy of homolysis (kcal/mol) |
| --- | --- | --- |
| C-H | O=C(NC(S)CO)c1c[c]ccc1 + [H] | 113.0 |
| C-H | O=C(NC(S)CO)c1cc[c]cc1 + [H] | 113.0 |
| C-H | O=C(NC(S)CO)c1[c]cccc1 + [H] | 110.6 |
| O-H | [O]CC(S)NC(=O)c1ccccc1 + [H] | 105.6 |
| N-H | O=C([N]C(S)CO)c1ccccc1 + [H] | 105.4 |
| C-C | O=[C]NC(S)CO + [c]1ccccc1 | 102.2 |
| C-O | [CH2]C(S)NC(=O)c1ccccc1 + [OH] | 95.1 |
| C-N | O=[C]c1ccccc1 + [NH]C(S)CO | 94.0 |
| C-H | O=C(NC(S)[CH]O)c1ccccc1 + [H] | 93.0 |
| C-H | O=C(N[C](S)CO)c1ccccc1 + [H] | 90.6 |
| C-N | [NH]C(=O)c1ccccc1 + OC[CH]S | 89.5 |
| S-H | O=C(NC([S])CO)c1ccccc1 + [H] | 88.0 |
| C-C | O=C(N[CH]S)c1ccccc1 + [CH2]O | 80.0 |
| C-S | O=C(N[CH]CO)c1ccccc1 + [SH] | 68.1 |

### O=C(NC(S)[N+](=O)[O-])c1ccccc1

| bond | radicals formed | enthalpy of homolysis (kcal/mol) |
| --- | --- | --- |
| C-H | O=C(NC(S)[N+](=O)[O-])c1c[c]ccc1 + [H] | 113.2 |
| C-H | O=C(NC(S)[N+](=O)[O-])c1cc[c]cc1 + [H] | 113.1 |
| C-H | O=C(NC(S)[N+](=O)[O-])c1[c]cccc1 + [H] | 111.3 |
| N-H | O=C([N]C(S)[N+](=O)[O-])c1ccccc1 + [H] | 108.4 |
| C-C | O=[C]NC(S)[N+](=O)[O-] + [c]1ccccc1 | 104.3 |
| C-N | O=[C]c1ccccc1 + [NH]C(S)[N+](=O)[O-] | 94.4 |
| S-H | O=C(NC([S])[N+](=O)[O-])c1ccccc1 + [H] | 89.3 |
| C-N | [NH]C(=O)c1ccccc1 + O=[N+]([O-])[CH]S | 82.7 |
| C-H | O=C(N[C](S)[N+](=O)[O-])c1ccccc1 + [H] | 81.0 |
| C-S | O=C(N[CH][N+](=O)[O-])c1ccccc1 + [SH] | 59.2 |
| C-N | O=C(N[CH]S)c1ccccc1 + O=[N+][O-] | 49.9 |

### O=C(NC(S)c1ccccc1)c1ccccc1

| bond | radicals formed | enthalpy of homolysis (kcal/mol) |
| --- | --- | --- |
| C-H | O=C(NC(S)c1[c]cccc1)c1ccccc1 + [H] | 113.3 |
| C-H | O=C(NC(S)c1cc[c]cc1)c1ccccc1 + [H] | 113.0 |
| C-H | O=C(NC(S)c1c[c]ccc1)c1ccccc1 + [H] | 112.9 |
| C-H | O=C(NC(S)c1ccccc1)c1cc[c]cc1 + [H] | 112.8 |
| C-H | O=C(NC(S)c1ccccc1)c1c[c]ccc1 + [H] | 112.8 |
| C-H | O=C(NC(S)c1ccccc1)c1[c]cccc1 + [H] | 110.9 |
| N-H | O=C([N]C(S)c1ccccc1)c1ccccc1 + [H] | 104.7 |
| C-C | O=[C]NC(S)c1ccccc1 + [c]1ccccc1 | 102.4 |
| C-N | O=[C]c1ccccc1 + [NH]C(S)c1ccccc1 | 95.5 |
| C-C | O=C(N[CH]S)c1ccccc1 + [c]1ccccc1 | 94.6 |
| S-H | O=C(NC([S])c1ccccc1)c1ccccc1 + [H] | 88.6 |
| C-H | O=C(N[C](S)c1ccccc1)c1ccccc1 + [H] | 83.2 |
| C-N | [NH]C(=O)c1ccccc1 + S[CH]c1ccccc1 | 79.6 |
| C-S | O=C(N[CH]c1ccccc1)c1ccccc1 + [SH] | 57.8 |